# Conformers of N[C@H]1C[C@@H]2NCO[C@H]12 (computed, isolated molecules, atoms numbered as in the SMILES, hydrogens last, ±0.1 kcal/mol)

conformer: shape, ΔE (kcal/mol)
- 1: H9-N1-C2-C3 67°, 0.00
- 2: H9-N1-C2-C3 -46°, 1.22
- 3: H9-N1-C2-C3 -177°, 1.98
- 4: H9-N1-C2-C3 -42°, 3.03